**Proton affinities (computed, gas phase, 298.15 K, ±2 kJ/mol)**

CC(C)c1nc2ccc(CN)cc2[nH]1:

ion formed: atom | proton affinity (kJ/mol)
CC(C)c1[nH]c2cc(CN)ccc2[nH+]1: N | 993
CC(C)c1nc2ccc(C[NH3+])cc2[nH]1: N | 940

CC(C)c1nc2ccc(CO)cc2[nH]1:

CC(C)c1[nH]c2cc(CO)ccc2[nH+]1: N | 989

CC(C)c1nc2ccc(Cl)cc2[nH]1:

CC(C)c1[nH]c2cc(Cl)ccc2[nH+]1: N | 963

CC(C)c1nc2ccc(F)cc2[nH]1:

CC(C)c1[nH]c2cc(F)ccc2[nH+]1: N | 965

CC(C)c1nc2ccc(N(C)C)cc2[nH]1:

CC(C)c1[nH]c2cc(N(C)C)ccc2[nH+]1: N | 1007
CC(C)c1nc2ccc([NH+](C)C)cc2[nH]1: N | 964

CC(C)c1nc2ccc(N)cc2[nH]1:

CC(C)c1[nH]c2cc(N)ccc2[nH+]1: N | 997
CC(C)c1nc2ccc([NH3+])cc2[nH]1: N | 904

CC(C)c1nc2ccc(O)cc2[nH]1:

CC(C)c1[nH]c2cc(O)ccc2[nH+]1: N | 983
CC(C)c1nc2ccc([OH2+])cc2[nH]1: O | 770

CC(C)c1nc2ccc(S(C)(=O)=O)cc2[nH]1:

CC(C)c1[nH]c2cc(S(C)(=O)=O)ccc2[nH+]1: N | 949
CC(C)c1nc2ccc(S(C)(=O)=[OH+])cc2[nH]1: O | 853

CC(C)c1nc2ccc([N+](=O)[O-])cc2[nH]1:

CC(C)c1[nH]c2cc([N+](=O)[O-])ccc2[nH+]1: N | 937

CC(C)c1nc2ccccc2[nH]1:

CC(C)c1[nH]c2ccccc2[nH+]1: N | 979

CCc1ccc2nc(C#N)[nH]c2c1:

CCc1ccc2[nH+]c(C#N)[nH]c2c1: N | 907

CCc1ccc2nc(C(=O)O)[nH]c2c1:

CCc1ccc2[nH+]c(C(=O)O)[nH]c2c1: N | 936
CCc1ccc2nc(C(O)=[OH+])[nH]c2c1: O | 844
CCc1ccc2nc(C(=O)[OH2+])[nH]c2c1: O | 764